Isomers (calculated, gas phase, 298.15 K)

**C14H18O (±0.2 kcal/mol)**

isomer                    enthalpy above the lowest of these (kcal/mol)
Cc1ccc(/C=C/OCC2CCC2)cc1  0.0
Cc1ccc(/C=C\OCC2CCC2)cc1  0.0

**C6H13O3P (±0.2 kcal/mol)**

isomer              enthalpy above the lowest of these (kcal/mol)
CCC/C=C/CP(=O)(O)O  0.0
CCC/C=C\CP(=O)(O)O  1.1

**C5H5F3O2 (±0.5 kcal/mol)**

isomer                enthalpy above the lowest of these (kcal/mol)
CC(=O)/C=C/OC(F)(F)F  0.0
C=CC(=O)COC(F)(F)F    5.9
OCC=C=COC(F)(F)F      34.9
COC=C=COC(F)(F)F      41.3

**C11H8N2O2 (±0.7 kcal/mol)**

isomer                     enthalpy above the lowest of these (kcal/mol)
C=Cc1cccc2nc(C(=O)O)cnc12  0.0
O=C(Oc1cccnc1)c1cccnc1     7.3

**C8H8F3NO (±0.2 kcal/mol)**

isomer                         enthalpy above the lowest of these (kcal/mol)
C=CO[C@@H](/C=C/CC#N)C(F)(F)F  0.0
C=CO[C@@H](/C=C\CC#N)C(F)(F)F  2.2

**C6H13BrN2Si (±0.5 kcal/mol)**

isomer                       enthalpy above the lowest of these (kcal/mol)
C[Si](C)(C)C[C@@](N)(Br)C#N  0.0
C[Si](C)(C)[C@@](N)(C#N)CBr  0.7

**C14H19NO3S3 (±0.3 kcal/mol)**

isomer                                            enthalpy above the lowest of these (kcal/mol)
Nc1ccc(S(=O)(=O)[C@@H]2CC[C@H](C=O)CCCS2)c(S)c1   0.0
Nc1ccc(S(=O)(=O)[C@@H]2CC[C@@H](C=O)CCCS2)c(S)c1  1.1

**C4H3FN4O (±0.5 kcal/mol)**

isomer                  enthalpy above the lowest of these (kcal/mol)
NC(=O)c1cnnc(F)n1       0.0
N#Cn1cnc([C@@H](O)F)n1  16.9
NC(=O)c1nnncc1F         25.6
O/N=C/c1nnncc1F         76.1